## Heats of reaction, calculated (isolated molecules, 298.15 K, from a machine-learned potential, ±3 kJ/mol)

reaction: reaction enthalpy (kJ/mol) | Gibbs energy of reaction (kJ/mol) | log10 K
Fc1ccc(CC(Br)C(F)F)cc1 + methane (C) → CC(F)F + Fc1ccc(CCBr)cc1: 3.2 | -9.1 | 1.6
Fc1ccc(CC(F)Br)cc1 → FC=Cc1ccc(F)cc1 + hydrogen bromide (Br): 63.2 | 19.0 | -3.3
N#CC(Br)CO + methane (C) → acetonitrile (CC#N) + OCCBr: -13.3 | -18.3 | 3.2
N#CCC(Br)CCl + chlorine (ClCl) → N#CCC(Br)C(Cl)Cl + hydrogen chloride (Cl): -101.3 | -98.8 | 17.3
N#CCCC(Br)C(F)F + methane (C) → CCCC#N + FC(F)CBr: 19.6 | 8.5 | -1.5
N#CCCC(Br)Oc1ccccc1 + nitric acid (O[N+](=O)[O-]) → N#CCCC(Br)Oc1cccc([N+](=O)[O-])c1 + water (O): -122.8 | -115.2 | 20.2
N#Cc1ccc(C(Br)CO)cc1 + methane (C) → Cc1ccc(C#N)cc1 + OCCBr: 13.7 | 1.0 | -0.2
N#Cc1ccc(C(Br)Cc2ccc(Cl)cc2)cc1 → N#Cc1ccc(C=Cc2ccc(Cl)cc2)cc1 + hydrogen bromide (Br): 50.2 | 2.8 | -0.5
NC(=O)C(Br)CCc1ccccc1 + chlorine (ClCl) → NC(=O)C(Br)CCc1cccc(Cl)c1 + hydrogen chloride (Cl): -123.2 | -119.6 | 21.0
NC(=O)C(Br)CO + chlorine (ClCl) → NC(=O)C(Cl)(Br)CO + hydrogen chloride (Cl): -103.8 | -101.7 | 17.8
NC(=O)C(Br)C[SiH3] + methane (C) → acetamide (CC(N)=O) + [SiH3]CCBr: 16.0 | -2.1 | 0.4
NC(=O)C(Br)Cc1ccc(C(F)(F)F)cc1 + hydrogen chloride (Cl) → NC(=O)C(Cl)Cc1ccc(C(F)(F)F)cc1 + hydrogen bromide (Br): 6.5 | 5.7 | -1.0